Enthalpies of isomers, calculated (isolated molecules, 298.15 K, machine-learned potential, ±0.02 eV)

**C9H10N4S**

isomer: ΔH relative to the lowest isomer listed (eV)
c1nc2c(c3nn[nH]c13)CCCCS2: 0.878
CNc1cn(/C=N/c2cccs2)cn1: 0.871
c1cnc(CCCc2cnsn2)cn1: 0.331
N#CCNC(=S)Nc1ccc(N)cc1: 0.016
c1cnc(CCCc2ncsn2)nc1: 0.000

**C9H10F2N4O5S3**

CS(=O)(=O)c1coc([C@@H](O)[C@@H](NO)SC(F)(F)c2nnsn2)c1: 0.007
CS(=O)(=O)c1coc([C@@H](O)[C@H](NO)SC(F)(F)c2nnsn2)c1: 0.000